# Computed bond strengths (isolated molecules, 298.15 K, ±2 kJ/mol)

## [N-]=[N+]=CCOc1ccccc1

| bond | radicals formed | bond dissociation enthalpy (kJ/mol) |
| --- | --- | --- |
| C-H | [N-]=[N+]=CCOc1cc[c]cc1 + [H] | 475.6 |
| C-H | [N-]=[N+]=CCOc1c[c]ccc1 + [H] | 470.3 |
| C-H | [N-]=[N+]=CCOc1[c]cccc1 + [H] | 465.9 |
| C-O | [N-]=[N+]=CC[O] + [c]1ccccc1 | 421.8 |
| C-H | [N-]=[N+]=[C]COc1ccccc1 + [H] | 403.0 |
| C-C | [CH]=[N+]=[N-] + [CH2]Oc1ccccc1 | 352.5 |
| C-H | [N-]=[N+]=C[CH]Oc1ccccc1 + [H] | 311.8 |
| C-O | [CH2]C=[N+]=[N-] + [O]c1ccccc1 | 204.0 |

## COc1ccc(C2CC2)nn1

| bond | radicals formed | bond dissociation enthalpy (kJ/mol) |
| --- | --- | --- |
| C-H | COc1[c]cc(C2CC2)nn1 + [H] | 471.0 |
| C-C | COc1cc[c]nn1 + [CH]1CC1 | 468.9 |
| C-H | COc1c[c]c(C2CC2)nn1 + [H] | 465.7 |
| C-H | COc1ccc(C2[CH]C2)nn1 + [H] | 455.3 |
| C-O | C[O] + [c]1ccc(C2CC2)nn1 | 438.9 |
| C-H | COc1ccc([C]2CC2)nn1 + [H] | 423.3 |
| C-H | [CH2]Oc1ccc(C2CC2)nn1 + [H] | 413.7 |
| C-O | [CH3] + [O]c1ccc(C2CC2)nn1 | 305.3 |

## C#CCC(C)(C)C(=O)OC

| bond | radicals formed | bond dissociation enthalpy (kJ/mol) |
| --- | --- | --- |
| C-H | [C]#CCC(C)(C)C(=O)OC + [H] | 557.2 |
| C-C | [C]#C + [CH2]C(C)(C)C(=O)OC | 527.8 |
| C-H | C#CCC([CH2])(C)C(=O)OC + [H] | 429.3 |
| C-O | C#CCC(C)(C)[C]=O + C[O] | 416.0 |
| C-H | C#CCC(C)(C)C(=O)O[CH2] + [H] | 415.8 |
| C-C | C#CC[C](C)C + CO[C]=O | 381.5 |
| C-H | C#C[CH]C(C)(C)C(=O)OC + [H] | 377.6 |
| C-O | C#CCC(C)(C)C([O])=O + [CH3] | 366.5 |
| C-C | C#CC[C](C)C(=O)OC + [CH3] | 342.9 |
| C-C | C#C[CH2] + COC(=O)[C](C)C | 289.6 |

## C=Cc1cccc(C=CCC(=O)O)c1

| bond | radicals formed | bond dissociation enthalpy (kJ/mol) |
| --- | --- | --- |
| C-C | C=Cc1c[c]ccc1 + [CH]=CCC(=O)O | 488.5 |
| C-C | [CH]=C + O=C(O)CC=Cc1c[c]ccc1 | 484.7 |
| C-H | C=Cc1c[c]cc(C=CCC(=O)O)c1 + [H] | 471.2 |
| C-H | C=Cc1cc[c]c(C=CCC(=O)O)c1 + [H] | 471.1 |
| C-H | C=Cc1[c]ccc(C=CCC(=O)O)c1 + [H] | 470.9 |
| C-H | C=Cc1[c]c(C=CCC(=O)O)ccc1 + [H] | 470.4 |
| C-H | [CH]=Cc1cccc(C=CCC(=O)O)c1 + [H] | 463.9 |
| C-H | C=Cc1cccc(C=[C]CC(=O)O)c1 + [H] | 462.0 |
| O-H | C=Cc1cccc(C=CCC([O])=O)c1 + [H] | 458.6 |
| C-O | C=Cc1cccc(C=CC[C]=O)c1 + [OH] | 456.5 |
| C-H | C=Cc1cccc([C]=CCC(=O)O)c1 + [H] | 436.3 |
| C-H | C=[C]c1cccc(C=CCC(=O)O)c1 + [H] | 431.6 |
| C-C | [CH]=Cc1cccc(C=C)c1 + [CH2]C(=O)O | 405.1 |
| C-H | C=Cc1cccc(C=C[CH]C(=O)O)c1 + [H] | 321.5 |
| C-C | [CH2]C=Cc1cccc(C=C)c1 + O=[C]O | 306.2 |